# Computed bond lengths and angles of O[C@H]([SiH3])S (isolated molecules, atoms numbered as in the SMILES, hydrogens last)

{"bond": "O1-C2", "length_angstrom": 1.415}
{"bond": "C2-Si3", "length_angstrom": 1.888}
{"bond": "C2-S4", "length_angstrom": 1.815}
{"bond": "O1-H5", "length_angstrom": 0.962}
{"bond": "C2-H6", "length_angstrom": 1.095}
{"bond": "Si3-H7", "length_angstrom": 1.473}
{"bond": "Si3-H8", "length_angstrom": 1.475}
{"bond": "Si3-H9", "length_angstrom": 1.474}
{"bond": "S4-H10", "length_angstrom": 1.339}

{"angle": "O1-C2-Si3", "value_degrees": 108.0}
{"angle": "O1-C2-S4", "value_degrees": 113.5}
{"angle": "Si3-C2-S4", "value_degrees": 110.9}